# Heats of reaction, computed (gas phase, 298.15 K, ±3 kJ/mol)

| reaction | reaction enthalpy (kJ/mol) |
| --- | --- |
| CC(C)CC(CO)C(=O)NCBr ⇌ CC(C)CC(C=O)C(=O)NCBr + [H][H] (hydrogen) | 84.2 |